# Geometry, computed (gas phase, Å, at the energy minimum)

43
C11H20F2N2O6S2
C 1.862 -2.749 -0.042
H -0.468 -1.926 2.839
O 0.443 0.724 1.892
C 1.341 -1.345 0.229
C -0.909 -0.340 0.184
H -2.330 -1.908 0.206
S -2.636 -0.960 2.372
H 2.951 -2.760 -0.092
C 3.599 0.997 -1.447
O -1.307 2.386 -2.586
H 1.261 0.265 -2.761
H 4.461 1.558 -1.088
H -1.625 -3.146 2.259
C -2.293 -0.894 0.609
H 3.639 -0.319 0.245
H -4.233 -0.558 -0.275
C -1.009 2.925 1.849
H -1.759 -2.509 3.910
O -0.047 -1.459 0.195
H 2.525 1.051 0.427
H 2.924 1.692 -1.939
N 0.629 0.972 -3.124
H 0.086 0.653 -3.915
H -3.517 0.879 0.478
C -0.491 0.774 1.135
H -1.804 3.642 1.682
H -0.053 3.326 1.524
H 1.684 -1.016 1.210
C -1.216 0.115 -1.269
O 1.841 -0.490 -0.764
O 0.554 2.136 -0.962
H -0.865 -0.702 -1.903
S -0.321 1.575 -1.941
F 1.376 -3.222 -1.210
C -3.304 -0.015 -0.110
N -2.651 0.290 -1.385
H 3.950 0.260 -2.168
C -1.499 -2.265 2.883
C 2.926 0.324 -0.279
H -2.878 1.206 -1.748
O -1.344 1.788 1.042
H -0.959 2.635 2.895
F 1.465 -3.590 0.944

Structure: CCO[C@@H](O[C@]1(C(=O)OC)[C@@H](SC)CN[C@H]1S(N)(=O)=O)C(F)F

24
C7H12N2O3
H 1.698 0.745 0.810
H 1.965 1.623 -0.704
H 0.998 -1.664 1.421
H 1.200 -1.843 -1.075
H -1.198 -1.124 2.461
N -0.076 2.909 0.173
H -0.547 -1.614 -1.239
H -1.344 -3.306 0.263
C 1.744 0.649 -0.276
C -0.838 -2.842 1.097
O -0.566 2.331 1.128
C -0.555 0.846 -1.171
N 0.519 0.098 -0.821
H 2.565 -0.017 -0.534
C -1.197 -1.420 1.424
O 0.619 3.911 0.227
H 0.418 2.702 -1.843
C 0.327 -1.341 -0.653
H -1.934 -0.932 0.804
O -1.628 0.380 -1.519
H -1.324 2.792 -1.482
H -0.597 -3.508 1.910
C 0.126 -1.732 0.785
C -0.374 2.358 -1.187

Structure: CN(CC1CC1)C(=O)C[N+](=O)[O-]

28
C11H15NO
H -0.274 1.377 2.913
C -1.312 1.067 2.781
C 1.438 -0.849 1.099
H -2.326 3.261 -1.341
C 0.092 -2.281 -0.473
H 1.943 0.109 1.235
H -1.669 0.563 3.674
O -1.811 -0.999 1.698
H 2.601 -0.054 -1.272
N -1.797 1.806 0.010
C 0.855 -0.960 -0.316
H 0.743 0.571 -2.585
H 2.722 -1.789 -0.974
H -0.295 -2.375 -1.489
C -1.407 0.140 1.603
H 2.173 -1.641 1.246
H 0.686 -0.965 1.875
C -0.791 1.976 -2.138
C -1.038 0.732 0.261
C -0.069 0.221 -0.626
H -0.718 2.487 -3.087
H -1.895 1.963 2.579
H 1.738 -1.207 -2.304
C 2.045 -0.992 -1.281
H 0.770 -3.116 -0.289
C 0.023 0.891 -1.848
H -0.742 -2.342 0.221
C -1.685 2.406 -1.174

Structure: CC(=O)c1ncccc1C(C)(C)C

41
C17H21ClFN
H -3.474 0.866 -1.052
H 1.397 2.680 1.097
H -1.247 -2.160 3.188
H -1.644 -3.192 1.822
C -1.388 -1.284 -0.166
C -1.680 -2.161 2.187
N 1.052 0.608 -0.842
C -0.869 -1.250 1.271
C -2.784 0.345 -0.391
C 2.179 1.313 -0.408
C -2.937 -1.187 -0.251
H -0.941 -0.238 1.678
H 5.613 2.840 0.422
H -3.703 -2.256 2.960
H 0.766 -0.867 -2.301
C 2.253 2.299 0.563
H -0.468 2.027 -1.145
F 3.626 3.767 1.760
C 3.520 2.806 0.824
C 4.665 2.391 0.172
Cl 0.971 1.148 -3.506
H 3.066 -1.200 -1.613
C -1.348 0.087 -0.897
H 3.327 -0.166 -3.029
C -3.127 -1.684 2.232
H -4.772 -1.361 0.856
H -3.906 -2.869 0.636
H 5.434 1.063 -1.336
C -0.283 1.109 -0.573
C -3.774 -1.806 0.855
C 1.365 0.010 -2.091
H -3.259 -1.580 -1.217
H -0.323 1.365 0.485
H -1.381 -0.080 -1.976
H -2.776 0.842 0.580
H -3.143 -0.642 2.567
H 0.190 -1.511 1.283
C 2.875 -0.214 -2.043
H -0.942 -2.126 -0.698
C 3.313 0.868 -1.094
C 4.553 1.399 -0.809

Structure: Fc1ccc2c(c1)N(C[C@@H]1C[C@@H]3CCCC[C@@H]31)[C@@H](Cl)C2

41
C17H21ClFN
C 2.777 0.883 -0.112
H 2.588 1.117 3.030
C -4.661 0.586 -1.115
H 0.582 0.840 -1.426
H 2.731 -0.234 -2.088
H 1.532 -1.257 1.453
H -4.232 -1.238 1.197
N -1.395 -0.609 -0.247
C 1.391 0.720 0.572
C 4.030 0.841 0.744
H -5.631 0.622 -0.639
C 2.631 0.081 2.680
H 4.792 -0.034 2.558
H 4.898 0.613 0.121
H -0.208 -1.504 -1.723
H 4.198 1.838 1.161
H 0.888 1.648 0.846
H -1.189 0.445 -2.894
C -3.251 1.033 -2.992
H 0.223 -1.871 -0.067
H -1.520 -1.440 1.667
C -3.424 -0.577 0.900
Cl -2.437 -3.070 0.237
C -3.578 0.030 -0.468
C 3.925 -0.143 1.905
C 2.394 -0.282 -1.054
C -4.499 1.103 -2.405
F -3.097 1.522 -4.236
H 2.599 -0.557 3.564
H 3.939 -1.172 1.534
H 0.499 -0.147 2.332
H -5.320 1.544 -2.950
C -2.097 -1.319 0.758
H 2.767 1.803 -0.700
C -2.135 0.479 -2.376
C 0.917 0.052 -0.748
C 1.438 -0.217 1.778
H -3.307 0.204 1.656
H 2.673 -1.249 -0.633
C -2.329 -0.016 -1.096
C -0.102 -1.066 -0.725

Structure: Fc1ccc2c(c1)N(C[C@@H]1C[C@@H]3CCCC[C@@H]31)[C@H](Cl)C2

41
C17H21ClFN
Cl 0.837 1.997 -1.440
H -2.632 1.162 2.171
C 1.968 -2.425 -4.131
H -0.455 1.174 1.052
C -0.317 0.547 -1.505
H -1.079 -2.292 1.754
C -0.885 0.422 -2.916
H -2.913 0.182 3.610
H -1.573 -1.001 0.635
H -0.235 -0.386 -5.663
C 1.207 -0.882 -0.105
H 1.583 -1.901 -0.183
C -0.314 2.530 3.255
H -1.882 -0.024 -2.848
H -0.691 3.128 2.420
H 2.071 -0.208 -0.145
H 1.532 2.178 2.168
H 0.111 3.233 3.973
C 1.278 -1.835 -5.171
C -1.010 -0.177 2.595
H -2.245 2.538 4.212
H 1.174 -1.220 1.977
C 0.798 -1.159 -2.521
H 2.358 -2.604 -2.034
C 1.765 -2.115 -2.791
C 0.783 1.598 2.710
F 2.906 -3.345 -4.420
H -1.147 1.326 4.838
H -1.047 0.774 -0.740
N 0.367 -0.679 -1.275
H 1.500 -2.119 -6.188
C -2.146 0.711 3.041
C -0.934 -1.247 1.484
H 1.287 1.078 3.530
C -1.498 1.800 3.916
H -0.963 1.385 -3.411
H -0.532 -0.603 3.486
C 0.082 -0.537 -3.549
C 0.056 0.607 1.835
C 0.520 -0.742 1.242
C 0.314 -0.869 -4.866

Structure: Fc1ccc2c(c1)N(C[C@@H]1C[C@@H]3CCCC[C@H]31)[C@@H](Cl)C2